Bond strengths, calculated (gas phase, 298.15 K, some bonds left out, from a machine-learned potential, ±2 kJ/mol)

NC(=O)c1cccnc1Br:

bond	radicals formed	bond dissociation enthalpy (kJ/mol)
C-N	amino radical ([NH2]) + O=[C]c1cccnc1Br	412.4
C-C	N[C]=O + Brc1[c]cccn1	415.3
C-Br	NC(=O)c1[c]nccc1 + bromine atom ([Br])	302.7
N-H	[NH]C(=O)c1cccnc1Br + hydrogen atom ([H])	466.0
C-H	NC(=O)c1[c]ccnc1Br + hydrogen atom ([H])	478.7
C-H	NC(=O)c1c[c]cnc1Br + hydrogen atom ([H])	478.2
C-H	NC(=O)c1cc[c]nc1Br + hydrogen atom ([H])	454.6

NC(=O)c1cccnc1C1CO1:

bond	radicals formed	bond dissociation enthalpy (kJ/mol)
C-N	amino radical ([NH2]) + O=[C]c1cccnc1C1CO1	421.2
C-C	N[C]=O + [c]1cccnc1C1CO1	419.3
C-C	NC(=O)c1[c]nccc1 + [CH]1CO1	427.5
N-H	[NH]C(=O)c1cccnc1C1CO1 + hydrogen atom ([H])	475.0
C-H	NC(=O)c1[c]ccnc1C1CO1 + hydrogen atom ([H])	476.0
C-H	NC(=O)c1c[c]cnc1C1CO1 + hydrogen atom ([H])	475.7
C-H	NC(=O)c1cc[c]nc1C1CO1 + hydrogen atom ([H])	450.8
C-H	NC(=O)c1cccnc1[C]1CO1 + hydrogen atom ([H])	410.7
C-H	NC(=O)c1cccnc1C1[CH]O1 + hydrogen atom ([H])	438.2

NC(=O)c1cccnc1C=O:

bond	radicals formed	bond dissociation enthalpy (kJ/mol)
C-C	N[C]=O + O=Cc1[c]cccn1	418.9
C-C	NC(=O)c1[c]nccc1 + formyl radical ([CH]=O)	371.9
N-H	[NH]C(=O)c1cccnc1C=O + hydrogen atom ([H])	471.3
C-H	NC(=O)c1[c]ccnc1C=O + hydrogen atom ([H])	480.7
C-H	NC(=O)c1c[c]cnc1C=O + hydrogen atom ([H])	475.5
C-H	NC(=O)c1cc[c]nc1C=O + hydrogen atom ([H])	452.3
C-H	NC(=O)c1cccnc1[C]=O + hydrogen atom ([H])	391.8